**Computed bond strengths (isolated molecules, 298.15 K, ±0.5 kcal/mol)**

OCC1CC=CCC1:

bond  radicals formed                           bond dissociation enthalpy (kcal/mol)
C-O   [OH] (hydroxyl radical) + [CH2]C1CC=CCC1  94.1
C-C   [CH2]O + [CH]1CC=CCC1                     85.7
O-H   [O]CC1CC=CCC1 + [H] (hydrogen atom)       104.4
C-H   O[CH]C1CC=CCC1 + [H] (hydrogen atom)      95.4
C-H   OC[C]1CC=CCC1 + [H] (hydrogen atom)       97.3
C-H   OCC1[CH]C=CCC1 + [H] (hydrogen atom)      84.0
C-H   OCC1C[C]=CCC1 + [H] (hydrogen atom)       109.3
C-H   OCC1CC=[C]CC1 + [H] (hydrogen atom)       109.5
C-H   OCC1C[CH]C=CC1 + [H] (hydrogen atom)      84.0
C-H   OCC1[CH]CC=CC1 + [H] (hydrogen atom)      98.7

OCC1CCC=CC1F:

bond  radicals formed                            bond dissociation enthalpy (kcal/mol)
C-O   [OH] (hydroxyl radical) + [CH2]C1CCC=CC1F  94.7
C-C   [CH2]O + FC1[CH]CCC=C1                     86.9
C-F   OCC1[CH]C=CCC1 + [F] (fluorine atom)       99.3
O-H   [O]CC1CCC=CC1F + [H] (hydrogen atom)       104.9
C-H   O[CH]C1CCC=CC1F + [H] (hydrogen atom)      93.9
C-H   OC[C]1CCC=CC1F + [H] (hydrogen atom)       97.5
C-H   OCC1[CH]CC=CC1F + [H] (hydrogen atom)      98.8
C-H   OCC1C[CH]C=CC1F + [H] (hydrogen atom)      84.0
C-H   OCC1CC[C]=CC1F + [H] (hydrogen atom)       109.4
C-H   OCC1CCC=[C]C1F + [H] (hydrogen atom)       111.0
C-H   OCC1CCC=C[C]1F + [H] (hydrogen atom)       84.6

OCCC1CC=CCC1:

bond  radicals formed                            bond dissociation enthalpy (kcal/mol)
C-O   [OH] (hydroxyl radical) + [CH2]CC1CC=CCC1  94.1
C-C   [CH2]O + [CH2]C1CC=CCC1                    86.2
C-C   [CH2]CO + [CH]1CC=CCC1                     88.5
O-H   [O]CCC1CC=CCC1 + [H] (hydrogen atom)       105.0
C-H   O[CH]CC1CC=CCC1 + [H] (hydrogen atom)      94.7
C-H   OC[CH]C1CC=CCC1 + [H] (hydrogen atom)      99.6
C-H   OCC[C]1CC=CCC1 + [H] (hydrogen atom)       96.5
C-H   OCCC1[CH]C=CCC1 + [H] (hydrogen atom)      84.4
C-H   OCCC1C[C]=CCC1 + [H] (hydrogen atom)       109.2
C-H   OCCC1CC=[C]CC1 + [H] (hydrogen atom)       109.5
C-H   OCCC1C[CH]C=CC1 + [H] (hydrogen atom)      84.6
C-H   OCCC1[CH]CC=CC1 + [H] (hydrogen atom)      99.2

[SiH3]C1C=CCCC1:

bond  radicals formed                           bond dissociation enthalpy (kcal/mol)
C-Si  [SiH3] + [CH]1C=CCCC1                     68.5
Si-H  [SiH2]C1C=CCCC1 + [H] (hydrogen atom)     92.0
C-H   [SiH3][C]1C=CCCC1 + [H] (hydrogen atom)   81.1
C-H   [SiH3]C1[C]=CCCC1 + [H] (hydrogen atom)   108.6
C-H   [SiH3]C1C=[C]CCC1 + [H] (hydrogen atom)   109.3
C-H   [SiH3]C1C=C[CH]CC1 + [H] (hydrogen atom)  83.9
C-H   [SiH3]C1C=CC[CH]C1 + [H] (hydrogen atom)  98.2
C-H   [SiH3]C1[CH]CCC=C1 + [H] (hydrogen atom)  96.1

[SiH3]C1CC=CCC1:

bond  radicals formed                           bond dissociation enthalpy (kcal/mol)
C-Si  [SiH3] + [CH]1CC=CCC1                     82.8
Si-H  [SiH2]C1CC=CCC1 + [H] (hydrogen atom)     92.5
C-H   [SiH3][C]1CC=CCC1 + [H] (hydrogen atom)   94.3
C-H   [SiH3]C1[CH]C=CCC1 + [H] (hydrogen atom)  82.5
C-H   [SiH3]C1C[C]=CCC1 + [H] (hydrogen atom)   109.1
C-H   [SiH3]C1CC=[C]CC1 + [H] (hydrogen atom)   109.2
C-H   [SiH3]C1C[CH]C=CC1 + [H] (hydrogen atom)  84.1
C-H   [SiH3]C1[CH]CC=CC1 + [H] (hydrogen atom)  97.3

C#CN1C=CNC=C1:

bond  radicals formed                        bond dissociation enthalpy (kcal/mol)
C-N   [C]#C + C1=CNC=C[N]1                   79.9
C-H   [C]#CN1C=CNC=C1 + [H] (hydrogen atom)  105.5
C-H   C#CN1[C]=CNC=C1 + [H] (hydrogen atom)  103.9
C-H   C#CN1C=[C]NC=C1 + [H] (hydrogen atom)  101.8
N-H   C#CN1C=C[N]C=C1 + [H] (hydrogen atom)  64.2